## Calculated conformers of c1cncc(CCCc2ccncn2)c1 (isolated molecules, atoms numbered as in the SMILES, hydrogens last, from a machine-learned potential, ±0.1 kcal/mol)

conformer: shape | ΔE (kcal/mol)
- 1: C4-C5-C6-C7 116°; C5-C6-C7-C8 -56°; C6-C7-C8-C9 81°; C7-C8-C9-C10 -123° | 0.00
- 2: C4-C5-C6-C7 111°; C5-C6-C7-C8 -58°; C6-C7-C8-C9 -60°; C7-C8-C9-C10 125° | 0.36
- 3: C4-C5-C6-C7 86°; C5-C6-C7-C8 67°; C6-C7-C8-C9 68°; C7-C8-C9-C10 82° | 0.68
- 4: C4-C5-C6-C7 69°; C5-C6-C7-C8 55°; C6-C7-C8-C9 58°; C7-C8-C9-C10 -134° | 0.84
- 5: C4-C5-C6-C7 -105°; C5-C6-C7-C8 63°; C6-C7-C8-C9 178°; C7-C8-C9-C10 99° | 1.26